# Proton affinities of CSc1cocc1[N+](=O)[O-], computed (isolated molecules, 298.15 K, ±0.5 kcal/mol)

{"ion_formed": "C[SH+]c1cocc1[N+](=O)[O-]", "atom": "S", "proton_affinity_kcal_per_mol": 193.8}